Heats of reaction (computed, gas phase, 298.15 K, machine-learned potential, ±3 kJ/mol)

reaction                                                                                                     heat of reaction (kJ/mol)
O=C(O)c1cc(Br)on1 + CN (methylamine) -> CNC(=O)c1cc(Br)on1 + O (water)                                       -49.7
CC(C)N1CCOC(c2ccccc2)C1 + O[N+](=O)[O-] (nitric acid) -> CC(C)N1CCOC(c2ccc([N+](=O)[O-])cc2)C1 + O (water)   -114.0
CCc1csc(C(=O)OC)n1 + ClCl (chlorine) -> COC(=O)c1nc(C(C)Cl)cs1 + Cl (hydrogen chloride)                      -124.2
C=CCC1CCCO1 + C (methane) -> C=CC (propene) + CC1CCCO1                                                       10.1
C=CC(CC(C=C)c1ccccc1)NC(C)=O + ClCl (chlorine) -> C=CC(CC(C=C)c1ccccc1)NC(=O)CCl + Cl (hydrogen chloride)    -113.3
NCC1CCCCC1[N+](=O)[O-] + C (methane) -> CC1CCCCC1[N+](=O)[O-] + CN (methylamine)                             21.0
CC(C)(C)c1cc([N+](=O)[O-])no1 + ClCl (chlorine) -> CC(C)(CCl)c1cc([N+](=O)[O-])no1 + Cl (hydrogen chloride)  -114.6
CC(=O)N1CCC(c2ccccc2)CC1 + ClCl (chlorine) -> O=C(CCl)N1CCC(c2ccccc2)CC1 + Cl (hydrogen chloride)            -106.3
NS(=O)(=O)c1nncc(Br)n1 + Cl (hydrogen chloride) -> NS(=O)(=O)c1nncc(Cl)n1 + Br (hydrogen bromide)            2.2
CP(C)C1=CC1c1ccncc1 + Br (hydrogen bromide) -> CP(C)C1C(Br)C1c1ccncc1                                        -135.6
CCNS(=O)(=O)c1cccc(C(=O)OC)c1 + ClCl (chlorine) -> COC(=O)c1cccc(S(=O)(=O)NCCCl)c1 + Cl (hydrogen chloride)  -119.1
CC(=O)CNC(=O)C(N)[N+](=O)[O-] + C (methane) -> CC=O (acetaldehyde) + CCNC(=O)C(N)[N+](=O)[O-]                36.6